**Reaction thermochemistry, calculated (gas phase, 298.15 K, ±0.03 eV)**

reaction,type,ΔH (eV),Gibbs energy of reaction (eV)
C[Si](C)(C)c1ccc(C2CC2)cc1 + chlorine (ClCl) ⇌ C[Si](C)(C)c1ccc(C2(Cl)CC2)cc1 + hydrogen chloride (Cl),chlorination of a saturated carbon,-1.224,-1.195
C[Si](C)(C)c1ccc(C2CC2)cc1 + hydrogen ([H][H]) ⇌ CC(C)c1ccc([Si](C)(C)C)cc1,opening of the three-membered ring with hydrogen,-1.583,-1.244
C[Si](C)(C)c1ccc(C2CC2)cc1 + chlorine (ClCl) ⇌ C[Si](C)(C)c1ccc(C2CC2)c(Cl)c1 + hydrogen chloride (Cl),chlorination of the aromatic ring,-1.276,-1.253
C[Si](C)(C)c1ccc(C2CC2)cc1 + nitric acid (O[N+](=O)[O-]) ⇌ C[Si](C)(C)c1ccc(C2CC2)cc1[N+](=O)[O-] + water (O),nitration of the aromatic ring with nitric acid,-1.354,-1.262
CS(=O)C1=NNCC1 + chlorine (ClCl) ⇌ O=S(CCl)C1=NNCC1 + hydrogen chloride (Cl),chlorination of a saturated carbon,-1.054,-1.028
CS(=O)C1=NNCC1 + hydrogen ([H][H]) ⇌ CS(=O)C1CCNN1,hydrogenation of the C=N bond,-0.737,-0.350
CS(=O)C1=NNCC1 + chlorine (ClCl) ⇌ CS(=O)C1=NNCC1Cl + hydrogen chloride (Cl),chlorination of a saturated carbon,-1.229,-1.194
(4-pyridyl)acetylene (C#Cc1ccncc1) + chlorine (ClCl) ⇌ C#Cc1ccnc(Cl)c1 + hydrogen chloride (Cl),chlorination of the aromatic ring,-1.315,-1.313
(4-pyridyl)acetylene (C#Cc1ccncc1) + nitric acid (O[N+](=O)[O-]) ⇌ C#Cc1ccncc1[N+](=O)[O-] + water (O),nitration of the aromatic ring with nitric acid,-1.025,-0.986
(4-pyridyl)acetylene (C#Cc1ccncc1) + chlorine (ClCl) ⇌ C#Cc1ccncc1Cl + hydrogen chloride (Cl),chlorination of the aromatic ring,-1.196,-1.192
(4-pyridyl)acetylene (C#Cc1ccncc1) + hydrogen ([H][H]) ⇌ C=Cc1ccncc1,hydrogenation of the C#C bond to C=C,-1.806,-1.448
CC(=O)c1cc(C(N)=O)cc(-c2ccccc2)c1 + hydrogen ([H][H]) ⇌ CC(O)c1cc(C(N)=O)cc(-c2ccccc2)c1,hydrogenation of the C=O bond,-0.526,-0.143
CC(=O)c1cc(C(N)=O)cc(-c2ccccc2)c1 + water (O) ⇌ CC(=O)c1cc(C(=O)O)cc(-c2ccccc2)c1 + ammonia (N),hydrolysis of the C(=O)-N bond,0.013,0.022
CC(=O)c1cc(C(N)=O)cc(-c2ccccc2)c1 + methane (C) ⇌ CC(=O)c1cc(C)cc(-c2ccccc2)c1 + formamide (NC=O),exchange of groups with methane,0.362,0.225
CC(=O)c1cc(C(N)=O)cc(-c2ccccc2)c1 + water (O) ⇌ CC(O)(O)c1cc(C(N)=O)cc(-c2ccccc2)c1,hydration of the carbonyl group,-0.130,0.388
C1NCC2CCC2O1 + hydrogen ([H][H]) ⇌ CC1CNCOC1C,opening of the four-membered ring with hydrogen,-1.639,-1.320
C1NCC2CCC2O1 + hydrogen ([H][H]) ⇌ CCC1CCNCO1,opening of the four-membered ring with hydrogen,-1.563,-1.250
C1NCC2CCC2O1 + chlorine (ClCl) ⇌ ClC1NCOC2CCC12 + hydrogen chloride (Cl),chlorination of a saturated carbon,-1.456,-1.436
C1NCC2CCC2O1 + chlorine (ClCl) ⇌ ClC1CC2OCNCC12 + hydrogen chloride (Cl),chlorination of a saturated carbon,-1.395,-1.378